Computed deprotonation enthalpies (isolated molecules, 298.15 K, ±0.5 kcal/mol):

C=CC(NC=CCF)c1ccc([N+](=O)[O-])cc1:

ion formed	atom	deprotonation enthalpy (kcal/mol)
C=CC([N-]C=CCF)c1ccc([N+](=O)[O-])cc1	N	346.5

[N-]=[N+]=CC(=O)CC(N)=O:

ion formed	atom	deprotonation enthalpy (kcal/mol)
[N-]=[N+]=CC(=O)[CH-]C(N)=O	C	338.6
[N-]=[N+]=CC(=O)CC([NH-])=O	N	349.7

N#CCC(=O)C=O:

ion formed	atom	deprotonation enthalpy (kcal/mol)
N#C[CH-]C(=O)C=O	C	324.5